**Calculated reaction enthalpies from bond strengths (gas phase, 298.15 K, bond dissociation enthalpies in kJ/mol, ±2 kJ/mol)**

CCc1ccc(CO)s1 + hydrogen peroxide (OO) -> OCc1ccc(O)s1 + ethanol (CCO): ΔH -197.7 kJ/mol
  broken: C-C in CCc1ccc(CO)s1 448.3, O-O in hydrogen peroxide (OO) 209.5
  formed: C-O in OCc1ccc(O)s1 462.8, C-O in ethanol (CCO) 392.7

N#CC1COCSC1 + water (O) -> OC1COCSC1 + hydrogen cyanide (C#N): ΔH 51.0 kJ/mol
  broken: C-C in N#CC1COCSC1 489.9, O-H in water (O) 496.4
  formed: C-O in OC1COCSC1 407.0, C-H in hydrogen cyanide (C#N) 528.3